Calculated bond lengths and angles of CC(=O)N1CC[C@@H]2C[C@@H]([N+](=O)[O-])[C@H](C(=O)OCCO)CC[C@]21C (isolated molecules, atoms numbered as in the SMILES, hydrogens last)

bond     length (Å)
C1-C2    1.512
C2=O3    1.224
C2-N4    1.359
N4-C5    1.468
C5-C6    1.523
C6-C7    1.521
C7-C8    1.521
C8-C9    1.520
C9-N10   1.515
N10=O11  1.217
N10-O12  1.226
C9-C13   1.539
C13-C14  1.517
C14=O15  1.205
C14-O16  1.335
O16-C17  1.443
C17-C18  1.513
C18-O19  1.412
C13-C20  1.539
C20-C21  1.531
C21-C22  1.529
C22-C23  1.531
C22-N4   1.481
C22-C7   1.542
C1-H24   1.090
C1-H25   1.089
C1-H26   1.084
C5-H27   1.088
C5-H28   1.093
C6-H29   1.091
C6-H30   1.088
C7-H31   1.095
C8-H32   1.090
C8-H33   1.089
C9-H34   1.088
C13-H35  1.091
C17-H36  1.086
C17-H37  1.088
C18-H38  1.091
C18-H39  1.090
O19-H40  0.961
C20-H41  1.091
C20-H42  1.091
C21-H43  1.094
C21-H44  1.087
C23-H45  1.088
C23-H46  1.090
C23-H47  1.089

angle      value (degrees)
C1-C2-O3   121.3
C1-C2-N4   116.0
O3-C2-N4   122.7
C2-N4-C5   123.5
C2-N4-C22  123.0
C5-N4-C22  112.7
N4-C5-C6   103.5
C5-C6-C7   102.1
C6-C7-C8   115.5
C6-C7-C22  103.5
C8-C7-C22  115.2
C7-C8-C9   114.6
C8-C9-N10  110.3
C8-C9-C13  116.9